Reaction enthalpies from bond strengths, calculated (gas phase, 298.15 K, bond dissociation enthalpies in kcal/mol, ±0.5 kcal/mol):

CNc1cncc(F)c1 + S (hydrogen sulfide) -> Fc1cncc(S)c1 + CN (methylamine)
Broken: C-N in CNc1cncc(F)c1 101.4, S-H in S (hydrogen sulfide) 90.9
Formed: C-S in Fc1cncc(S)c1 87.5, N-H in CN (methylamine) 99.5
ΔH = 192.3 - 187.0 = 5.3 kcal/mol

CC(C)CN(C)N=O + Cl (hydrogen chloride) -> CN(CCl)N=O + CCC (propane)
Broken: C-C in CC(C)CN(C)N=O 78.3, Cl-H in Cl (hydrogen chloride) 103.0
Formed: C-Cl in CN(CCl)N=O 73.2, C-H in CCC (propane) 98.4
ΔH = 181.3 - 171.6 = 9.7 kcal/mol